Calculated positions (Å) and forces (eV/Å, ±0.009), distorted molecules. Atoms in the order of the SMILES, hydrogens last

# [N-]=[N+]=Cc1ccc(F)o1

Energy above the relaxed shape: 0.180 eV

atom,x (Å),y (Å),z (Å),Fx (eV/Å),Fy (eV/Å),Fz (eV/Å)
N1,-0.383,-0.193,-3.522,0.463,-0.134,0.868
N2,0.223,-0.323,-2.557,-0.573,0.132,-1.430
C3,0.918,-0.466,-1.470,0.161,-0.123,-1.142
C4,0.307,-0.121,-0.255,1.452,-0.069,3.801
C5,0.780,-0.138,1.073,-0.449,-0.190,-1.349
C6,-0.321,0.281,1.915,0.294,-0.201,-2.363
C7,-1.318,0.529,1.029,0.259,-0.011,1.013
F8,-2.551,0.950,1.233,0.282,-0.124,-0.449
O9,-0.962,0.298,-0.244,-1.597,0.441,-0.565
H10,1.927,-0.804,-1.619,0.030,-0.004,0.303
H11,1.763,-0.467,1.382,-0.196,0.128,-0.031
H12,-0.330,0.388,2.949,-0.128,0.157,1.344

# C#C/C=C\O[C@H](C#C)C=C

Energy above the relaxed shape: 0.389 eV

atom,x (Å),y (Å),z (Å),Fx (eV/Å),Fy (eV/Å),Fz (eV/Å)
C1,2.982,-0.545,-2.490,-0.012,-0.006,0.003
C2,2.363,0.218,-1.788,0.505,-0.070,-0.305
C3,1.662,1.127,-0.952,2.954,-0.075,-1.630
C4,0.503,0.807,-0.498,-4.416,3.399,4.276
O5,-0.217,-0.263,-0.720,-0.246,-1.875,-0.996
C6,-1.331,-0.558,0.116,0.051,0.203,0.118
C7,-2.284,0.560,0.193,0.080,0.017,-0.014
C8,-3.068,1.470,0.271,-0.015,-0.003,0.004
C9,-0.914,-1.012,1.493,0.017,0.013,0.004
C10,0.343,-1.284,1.832,-0.019,-0.006,-0.007
H11,3.517,-1.219,-3.112,-0.015,0.001,0.008
H12,2.123,2.074,-0.716,-0.203,-0.054,0.083
H13,-0.049,1.589,0.210,1.239,-1.579,-1.495
H14,-1.827,-1.386,-0.393,0.048,0.034,-0.030
H15,-3.762,2.272,0.331,-0.003,-0.001,0.000
H16,-1.723,-1.121,2.205,0.019,0.003,-0.029
H17,1.154,-1.181,1.126,0.016,0.001,0.007
H18,0.579,-1.619,2.830,0.001,-0.003,0.003

# C=CC/C=C\[C@H](C=O)c1cccs1

Energy above the relaxed shape: 1.793 eV

atom,x (Å),y (Å),z (Å),Fx (eV/Å),Fy (eV/Å),Fz (eV/Å)
C1,1.997,-2.924,-0.644,-0.049,0.010,0.031
C2,1.202,-1.887,-0.382,0.026,-0.039,-0.021
C3,0.103,-1.904,0.642,-0.017,-0.028,0.031
C4,-1.242,-1.699,0.004,-0.004,0.040,0.019
C5,-1.941,-0.562,0.003,-0.656,-0.570,0.223
C6,-1.490,0.712,0.666,-4.527,-2.297,1.574
C7,-2.593,1.762,0.708,-0.706,-0.031,0.338
O8,-3.709,1.605,0.287,0.009,0.071,-0.075
C9,-0.495,1.249,-0.080,10.890,4.575,1.880
C10,0.868,1.763,0.675,-2.886,-0.901,-2.449
C11,1.823,2.321,-0.220,-1.143,-0.662,1.110
C12,1.385,2.311,-1.512,-0.522,-0.237,-0.131
S13,-0.176,1.624,-1.649,-0.498,0.092,-2.157
H14,1.895,-3.859,-0.109,0.002,0.011,-0.001
H15,2.768,-2.864,-1.397,0.019,0.001,-0.020
H16,1.321,-0.963,-0.937,0.008,0.017,0.000
H17,0.290,-1.122,1.380,0.015,0.014,0.008
H18,0.118,-2.861,1.167,0.003,0.017,-0.005
H19,-1.646,-2.549,-0.533,0.011,0.021,-0.032
H20,-2.896,-0.516,-0.503,-0.016,-0.009,-0.034
H21,-1.231,0.530,1.716,0.381,0.135,-0.214
H22,-2.282,2.721,1.162,0.073,-0.025,-0.055
H23,1.019,1.666,1.741,-0.227,-0.133,0.010
H24,2.786,2.701,0.082,-0.008,-0.012,0.055
H25,1.900,2.661,-2.391,-0.175,-0.062,-0.086

# CS(=O)(=O)/C=C\OO

Energy above the relaxed shape: 2.378 eV

atom,x (Å),y (Å),z (Å),Fx (eV/Å),Fy (eV/Å),Fz (eV/Å)
C1,1.337,1.236,-0.193,3.194,-6.386,-2.488
S2,0.594,0.143,0.896,5.505,-2.626,3.738
O3,-0.418,0.849,1.593,-1.363,1.186,1.013
O4,1.713,-0.561,1.651,-2.705,2.587,-1.498
C5,-0.040,-1.158,0.148,-2.522,-6.258,-5.500
C6,-1.247,-1.327,-0.628,2.183,4.050,2.921
O7,-2.268,-0.452,-0.868,1.834,1.256,0.978
O8,-1.813,0.980,-0.638,-0.410,-0.961,-0.300
H9,2.175,0.547,-0.810,-2.384,2.010,1.491
H10,1.831,1.867,0.373,2.360,3.343,2.653
H11,0.631,1.612,-0.777,-2.723,1.842,-2.711
H12,0.716,-2.160,-0.013,-2.244,3.214,0.799
H13,-1.605,-2.170,-1.076,-0.114,-2.800,-0.828
H14,-1.506,1.027,0.308,-0.610,-0.459,-0.268